**Calculated reaction thermochemistry (gas phase, 298.15 K, machine-learned potential, ±0.02 eV)**

{"reaction": "FCC=CCCl + hydrogen bromide (Br) -> FCC=CCBr + hydrogen chloride (Cl)", "type": "reverse of the exchange of bromine for chlorine", "delta_h_ev": -0.115, "delta_g_ev": -0.112}
{"reaction": "FCCC(Cl)CBr -> FCC=CCBr + hydrogen chloride (Cl)", "type": "reverse of the addition of hydrogen chloride to the C=C bond", "delta_h_ev": 0.723, "delta_g_ev": 0.236}
{"reaction": "FCC=CC(Cl)Br + hydrogen chloride (Cl) -> FCC=CCBr + chlorine (ClCl)", "type": "reverse of the chlorination of a saturated carbon", "delta_h_ev": 1.113, "delta_g_ev": 1.086}
{"reaction": "FCC(Br)CCBr -> FCC=CCBr + hydrogen bromide (Br)", "type": "reverse of the addition of hydrogen bromide to the C=C bond", "delta_h_ev": 0.806, "delta_g_ev": 0.305}
{"reaction": "N#CCCCC#N -> N#CC=CCC#N + hydrogen ([H][H])", "type": "reverse of the hydrogenation of the C=C bond", "delta_h_ev": 1.322, "delta_g_ev": 0.924}
{"reaction": "N#CC=CC(Cl)C#N + hydrogen chloride (Cl) -> N#CC=CCC#N + chlorine (ClCl)", "type": "reverse of the chlorination of a saturated carbon", "delta_h_ev": 0.928, "delta_g_ev": 0.911}
{"reaction": "N#CCC=CC(N)=O -> N#CC=CCC#N + water (O)", "type": "reverse of the addition of water to the C≡N bond", "delta_h_ev": 0.848, "delta_g_ev": 0.382}
{"reaction": "N#CC=CCC(N)=O -> N#CC=CCC#N + water (O)", "type": "reverse of the addition of water to the C≡N bond", "delta_h_ev": 0.867, "delta_g_ev": 0.375}